Reaction thermochemistry (calculated, isolated molecules, 298.15 K, ±0.7 kcal/mol)

reaction	type	reaction enthalpy (kcal/mol)
COc1cc(N)[nH]n1 + O[N+](=O)[O-] = COc1n[nH]c(N)c1[N+](=O)[O-] + O	nitration of the aromatic ring with nitric acid	-31.8
COc1cc(N)[nH]n1 + ClCl = COc1n[nH]c(N)c1Cl + Cl	chlorination of the aromatic ring	-26.4
COc1cc(O)n[nH]1 + ClCl = Oc1cc(OCCl)[nH]n1 + Cl	chlorination of a saturated carbon	-28.8
COc1cc(O)n[nH]1 + ClCl = COc1[nH]nc(O)c1Cl + Cl	chlorination of the aromatic ring	-22.4
COc1cc(OC(C)=O)[nH]n1 + C = CC + COc1cc(OC=O)[nH]n1	exchange of groups with methane	10.7
COc1cc(OC(C)=O)[nH]n1 + ClCl = COc1cc(OC(=O)CCl)[nH]n1 + Cl	chlorination of a saturated carbon	-21.9
COc1cc(S(C)(=O)=O)n[nH]1 + ClCl = COc1[nH]nc(S(C)(=O)=O)c1Cl + Cl	chlorination of the aromatic ring	-20.7
COc1cc(S(C)(=O)=O)n[nH]1 + ClCl = COc1cc(S(=O)(=O)CCl)n[nH]1 + Cl	chlorination of a saturated carbon	-23.2